Conformers (calculated, isolated molecules, atoms numbered as in the SMILES, hydrogens last, machine-learned potential, ±0.4 kJ/mol)

**CSC1=CCC[C@H]1c1ccc([N+](=O)[O-])cc1**

| conformer | shape | energy above the lowest (kJ/mol) |
| --- | --- | --- |
| 1 | C1-S2-C3-C4 155°; C6-C7-C8-C9 78°; C10-C11-N12-O13 179° | 0.0 |
| 2 | C1-S2-C3-C4 156°; C6-C7-C8-C9 -93°; C10-C11-N12-O13 -180° | 0.0 |
| 3 | C1-S2-C3-C4 140°; C6-C7-C8-C9 76°; C10-C11-N12-O13 1° | 0.2 |
| 4 | C1-S2-C3-C4 -90°; C6-C7-C8-C9 -142°; C10-C11-N12-O13 2° | 6.3 |

**CC(=O)c1cc(C2CC2)[nH]n1**

| conformer | shape | energy above the lowest (kJ/mol) |
| --- | --- | --- |
| 1 | C1-C2-C4-C5 -180°; C5-C6-C7-C8 30° | 0.0 |
| 2 | C1-C2-C4-C5 -1°; C5-C6-C7-C8 -99° | 17.3 |
| 3 | C1-C2-C4-C5 0°; C5-C6-C7-C8 -35° | 18.2 |

**OB(O)O[C@H](c1ccncc1)C1CCC1**

| conformer | shape | energy above the lowest (kJ/mol) |
| --- | --- | --- |
| 1 | H16-O1-B2-O3 180°; O1-B2-O3-H17 -1°; O1-B2-O4-C5 -179°; B2-O4-C5-C6 -132°; O4-C5-C6-C7 -34° | 0.0 |
| 2 | H16-O1-B2-O3 2°; O1-B2-O3-H17 -171°; O1-B2-O4-C5 -174°; B2-O4-C5-C6 -71°; O4-C5-C6-C7 -31° | 10.9 |
| 3 | H16-O1-B2-O3 -179°; O1-B2-O3-H17 1°; O1-B2-O4-C5 -178°; B2-O4-C5-C6 71°; O4-C5-C6-C7 -94° | 12.8 |
| 4 | H16-O1-B2-O3 2°; O1-B2-O3-H17 -171°; O1-B2-O4-C5 -174°; B2-O4-C5-C6 -74°; O4-C5-C6-C7 160° | 15.3 |
| 5 | H16-O1-B2-O3 -177°; O1-B2-O3-H17 -170°; O1-B2-O4-C5 -172°; B2-O4-C5-C6 -73°; O4-C5-C6-C7 -25° | 17.7 |

**CC(=O)C/C(=C/C(N)=O)C1CC1**

| conformer | shape | energy above the lowest (kJ/mol) |
| --- | --- | --- |
| 1 | C1-C2-C4-C5 -37°; C2-C4-C5-C6 102°; C5-C6-C7-N8 -180°; C6-C7-N8-H19 10°; C4-C5-C10-C11 -51° | 0.0 |
| 2 | C1-C2-C4-C5 44°; C2-C4-C5-C6 -106°; C5-C6-C7-N8 34°; C6-C7-N8-H19 169°; C4-C5-C10-C11 64° | 5.6 |
| 3 | C1-C2-C4-C5 -172°; C2-C4-C5-C6 -107°; C5-C6-C7-N8 -23°; C6-C7-N8-H19 -16°; C4-C5-C10-C11 -84° | 7.4 |
| 4 | C1-C2-C4-C5 -177°; C2-C4-C5-C6 -113°; C5-C6-C7-N8 -56°; C6-C7-N8-H19 175°; C4-C5-C10-C11 139° | 8.1 |
| 5 | C1-C2-C4-C5 66°; C2-C4-C5-C6 -109°; C5-C6-C7-N8 -28°; C6-C7-N8-H19 -170°; C4-C5-C10-C11 -69° | 8.4 |